# Conformers of O=C(/C=C\[C@H](O)C1CCC1)CCO, calculated (gas phase, atoms numbered as in the SMILES, hydrogens last, ±0.4 kJ/mol)

| conformer | shape | ΔE (kJ/mol) |
| --- | --- | --- |
| 1 | O1-C2-C3-C4 -12°; C3-C4-C5-O6 -154°; C4-C5-O6-H17 173°; C4-C5-C7-C8 62°; O1-C2-C11-C12 -5°; hydrogen bond O13-H···O1 2.14 Å | 0.00 |
| 2 | O1-C2-C3-C4 -54°; C3-C4-C5-O6 -6°; C4-C5-O6-H17 60°; C4-C5-C7-C8 -65°; O1-C2-C11-C12 70°; hydrogen bond O6-H···O1 1.96 Å; hydrogen bond O13-H···O6 1.97 Å | 1.49 |
| 3 | O1-C2-C3-C4 22°; C3-C4-C5-O6 -73°; C4-C5-O6-H17 70°; C4-C5-C7-C8 175°; O1-C2-C11-C12 -24°; hydrogen bond O6-H···O1 1.98 Å | 5.09 |
| 4 | O1-C2-C3-C4 17°; C3-C4-C5-O6 -70°; C4-C5-O6-H17 71°; C4-C5-C7-C8 174°; O1-C2-C11-C12 -1°; hydrogen bond O6-H···O1 1.96 Å | 7.46 |
| 5 | O1-C2-C3-C4 17°; C3-C4-C5-O6 -70°; C4-C5-O6-H17 71°; C4-C5-C7-C8 -168°; O1-C2-C11-C12 -1°; hydrogen bond O6-H···O1 1.97 Å | 9.15 |